# Geometry and vibrations (calculated, isolated molecules, Å, at the energy minimum)

## CCOC(=O)N(C(=O)[C@]1(F)CCCO1)[C@H](N)c1ccc(SC)cn1, C15H20FN3O4S

Frequencies (harmonic, cm-1): 16, 19, 28, 29, 44, 47, 60, 65, 84, 88, 106, 147, 160, 168, 177, 188, 198, 211, 221, 250, 256, 290, 298, 319, 330, 347, 376, 400, 410, 432, 464, 483, 506, 511, 557, 583, 620, 647, 660, 683, 728, 753, 766, 775, 788, 800, 811, 842, 854, 878, 893, 896, 911, 935, 954, 954, 976, 991, 994, 998, 1003, 1039, 1042, 1065, 1116, 1128, 1138, 1145, 1153, 1158, 1176, 1183, 1208, 1220, 1222, 1234, 1244, 1274, 1278, 1285, 1320, 1337, 1339, 1344, 1355, 1375, 1382, 1399, 1403, 1418, 1426, 1446, 1474, 1486, 1489, 1492, 1502, 1503, 1510, 1513, 1536, 1598, 1631, 1639, 1766, 1799, 3049, 3051, 3051, 3070, 3074, 3078, 3091, 3122, 3130, 3136, 3137, 3144, 3149, 3157, 3179, 3182, 3188, 3205, 3507, 3610
Zero-point energy: 9.551 eV
Entropy at 298.15 K (vibrations below 60 cm^-1 counted as 60): 700.9 J/(mol K)
Rotational constants (GHz): 0.387, 0.121, 0.107

44
C15H20FN3O4S
C -1.715 -1.218 3.458
C -1.250 0.137 2.982
O -0.624 0.031 1.686
C -1.456 -0.002 0.652
O -2.641 0.200 0.693
N -0.753 -0.334 -0.520
C -1.321 -0.066 -1.761
O -1.201 -0.808 -2.706
C -2.032 1.289 -1.958
F -1.646 2.157 -0.947
C -3.548 1.214 -2.032
C -3.860 2.387 -2.956
C -2.692 2.321 -3.923
O -1.588 1.814 -3.152
C 0.178 -1.477 -0.440
N -0.460 -2.601 0.195
C 1.459 -1.080 0.272
C 2.065 0.148 0.002
C 3.252 0.455 0.639
C 3.815 -0.478 1.513
S 5.310 -0.153 2.396
C 6.491 -0.221 1.029
C 3.139 -1.676 1.705
N 1.983 -1.975 1.102
H -0.882 -1.917 3.484
H -2.131 -1.128 4.461
H -2.481 -1.614 2.796
H -2.070 0.847 2.914
H -0.468 0.542 3.618
H -3.821 0.268 -2.501
H -3.986 1.266 -1.043
H -3.843 3.321 -2.398
H -4.821 2.291 -3.455
H -2.397 3.284 -4.331
H -2.881 1.623 -4.740
H 0.429 -1.672 -1.484
H -0.879 -3.214 -0.488
H 0.227 -3.109 0.738
H 1.591 0.853 -0.666
H 3.739 1.408 0.477
H 7.472 -0.031 1.459
H 6.272 0.545 0.289
H 6.482 -1.204 0.567
H 3.545 -2.423 2.375

## CCOC(=O)N(C(=O)[C@]1(F)CCCO1)[C@@H](N)c1ccc(SC)cn1, C15H20FN3O4S

Frequencies (harmonic, cm-1): 13, 17, 28, 36, 45, 48, 58, 78, 99, 102, 118, 134, 155, 164, 181, 192, 203, 210, 229, 232, 284, 310, 324, 328, 351, 373, 402, 410, 417, 433, 440, 475, 492, 511, 537, 570, 626, 634, 647, 705, 729, 746, 749, 781, 788, 798, 819, 839, 875, 881, 889, 895, 915, 934, 950, 956, 963, 976, 993, 995, 1004, 1037, 1041, 1056, 1120, 1126, 1137, 1138, 1148, 1162, 1165, 1199, 1208, 1212, 1219, 1239, 1252, 1268, 1272, 1316, 1321, 1327, 1340, 1349, 1354, 1380, 1388, 1399, 1405, 1421, 1430, 1460, 1474, 1490, 1490, 1494, 1501, 1503, 1505, 1516, 1536, 1598, 1626, 1660, 1762, 1782, 3048, 3051, 3066, 3080, 3088, 3099, 3127, 3130, 3135, 3140, 3144, 3147, 3156, 3157, 3162, 3166, 3194, 3228, 3516, 3610
Zero-point energy: 9.569 eV
Entropy at 298.15 K (vibrations below 60 cm^-1 counted as 60): 694.4 J/(mol K)
Rotational constants (GHz): 0.284, 0.147, 0.117

44
C15H20FN3O4S
C -4.267 1.267 -0.982
C -4.172 0.970 0.496
O -2.803 1.038 0.944
C -2.077 -0.039 0.688
O -2.502 -1.065 0.206
N -0.752 0.069 1.109
C -0.167 1.270 1.506
O -0.592 2.367 1.251
C 1.103 1.157 2.378
F 0.935 0.080 3.261
C 1.405 2.391 3.201
C 2.905 2.224 3.427
C 3.349 1.648 2.092
O 2.207 0.917 1.588
C 0.072 -1.146 0.880
N -0.312 -2.294 1.649
C 0.126 -1.449 -0.609
C 0.252 -2.755 -1.073
C 0.354 -2.966 -2.440
C 0.324 -1.871 -3.299
S 0.407 -2.074 -5.053
C 2.078 -1.455 -5.355
C 0.196 -0.604 -2.730
N 0.114 -0.388 -1.419
H -3.753 0.503 -1.559
H -3.826 2.237 -1.202
H -5.314 1.283 -1.283
H -4.575 -0.011 0.735
H -4.675 1.727 1.090
H 1.182 3.269 2.600
H 0.809 2.415 4.108
H 3.092 1.515 4.232
H 3.407 3.159 3.659
H 4.183 0.955 2.162
H 3.584 2.427 1.368
H 1.082 -0.876 1.168
H -0.200 -2.098 2.633
H -1.280 -2.524 1.464
H 0.268 -3.573 -0.371
H 0.453 -3.964 -2.844
H 2.165 -0.415 -5.054
H 2.811 -2.060 -4.828
H 2.247 -1.533 -6.427
H 0.158 0.271 -3.368

## Nc1cc(CCO)cc(C(F)(F)F)c1, C9H10F3NO

Frequencies (harmonic, cm-1): 3, 32, 79, 120, 142, 173, 223, 241, 290, 302, 329, 342, 349, 364, 444, 476, 515, 528, 545, 592, 601, 645, 671, 718, 725, 861, 874, 881, 893, 905, 936, 1012, 1020, 1060, 1092, 1104, 1141, 1177, 1191, 1202, 1212, 1228, 1287, 1320, 1354, 1354, 1390, 1407, 1424, 1486, 1502, 1514, 1523, 1655, 1660, 1673, 3018, 3049, 3102, 3111, 3165, 3196, 3201, 3575, 3679, 3817
Zero-point energy: 5.003 eV
Entropy at 298.15 K (vibrations below 60 cm^-1 counted as 60): 475.5 J/(mol K)
Rotational constants (GHz): 0.954, 0.435, 0.338

24
C9H10F3NO
N 0.435 2.014 -2.473
C 0.158 1.371 -1.271
C 1.014 0.380 -0.783
C 0.728 -0.313 0.389
C 1.633 -1.418 0.857
C 1.179 -2.773 0.321
O 1.229 -2.839 -1.092
C -0.440 -0.012 1.091
C -1.289 0.974 0.608
C -2.566 1.273 1.337
F -2.936 2.551 1.200
F -3.582 0.526 0.878
F -2.467 1.027 2.647
C -1.007 1.664 -0.563
H 1.408 2.031 -2.727
H 0.003 2.915 -2.581
H 1.925 0.151 -1.325
H 2.654 -1.235 0.523
H 1.637 -1.459 1.948
H 1.847 -3.554 0.679
H 0.172 -2.995 0.684
H 0.621 -2.181 -1.439
H -0.674 -0.531 2.009
H -1.682 2.431 -0.919

## CS[C@H](NC(=O)c1ccccc1)C(F)(F)F, C10H10F3NOS

Frequencies (harmonic, cm-1): 29, 31, 45, 62, 75, 95, 137, 168, 175, 212, 248, 255, 308, 332, 374, 410, 418, 450, 518, 530, 548, 596, 625, 664, 700, 705, 720, 739, 797, 810, 865, 886, 921, 950, 982, 997, 1000, 1014, 1018, 1047, 1093, 1107, 1157, 1176, 1178, 1201, 1235, 1260, 1283, 1319, 1332, 1353, 1364, 1384, 1472, 1482, 1488, 1519, 1543, 1630, 1652, 1740, 3052, 3112, 3144, 3156, 3182, 3190, 3200, 3209, 3215, 3626
Zero-point energy: 5.177 eV
Entropy at 298.15 K (vibrations below 60 cm^-1 counted as 60): 529.6 J/(mol K)
Rotational constants (GHz): 0.864, 0.258, 0.230

26
C10H10F3NOS
C -1.368 0.962 -2.802
S -2.811 0.296 -1.954
C -2.307 0.736 -0.265
N -1.116 0.064 0.162
C 0.069 0.747 0.267
O 0.140 1.952 0.109
C 1.266 -0.089 0.578
C 1.178 -1.334 1.202
C 2.333 -2.061 1.466
C 3.575 -1.551 1.106
C 3.665 -0.304 0.493
C 2.514 0.428 0.237
C -3.440 0.422 0.700
F -4.575 1.013 0.337
F -3.669 -0.896 0.771
F -3.136 0.840 1.929
H -1.542 0.802 -3.863
H -1.260 2.025 -2.605
H -0.464 0.436 -2.506
H -2.110 1.806 -0.209
H -1.090 -0.936 0.054
H 0.221 -1.724 1.520
H 2.263 -3.019 1.962
H 4.471 -2.118 1.310
H 4.631 0.098 0.223
H 2.560 1.405 -0.223